**Conformers of COC(=O)[C@@H]1CN[C@H]2CC[C@@H]21, computed (gas phase, atoms numbered as in the SMILES, hydrogens last, ±0.1 kcal/mol)**

conformer: shape, energy above the lowest (kcal/mol)
1: C1-O2-C3-O4 1°; O2-C3-C5-C6 -163°, 0.00
2: C1-O2-C3-O4 1°; O2-C3-C5-C6 -153°, 1.09
3: C1-O2-C3-O4 -1°; O2-C3-C5-C6 -72°, 1.41
4: C1-O2-C3-O4 -178°; O2-C3-C5-C6 -171°, 6.47
5: C1-O2-C3-O4 177°; O2-C3-C5-C6 -78°, 9.00